Reaction enthalpies from bond strengths (computed, isolated molecules, 298.15 K, bond dissociation enthalpies in kJ/mol, ±2 kJ/mol):

CC(C)c1c[nH]c2cc([N+](=O)[O-])ccc12 + chloromethane, CCl → methane, C + CC(CCl)c1c[nH]c2cc([N+](=O)[O-])ccc12
Broken: H-C in CC(C)c1c[nH]c2cc([N+](=O)[O-])ccc12 426.6, C-Cl in chloromethane, CCl 349.7
Formed: H-C in methane, C 438.0, C-Cl in CC(CCl)c1c[nH]c2cc([N+](=O)[O-])ccc12 354.9
ΔH = 776.3 - 792.9 = -16.6 kJ/mol

NCc1csc(CN)n1 + hydrogen bromide, Br → NCBr + NCc1cscn1
Broken: C-C in NCc1csc(CN)n1 402.2, Br-H in hydrogen bromide, Br 364.7
Formed: C-Br in NCBr 285.1, C-H in NCc1cscn1 466.0
ΔH = 766.9 - 751.1 = 15.8 kJ/mol